Bond dissociation enthalpies, calculated (gas phase, 298.15 K, from a machine-learned potential, ±2 kJ/mol)

C=C(C)C(O)CC(=O)CN

{"bond": "C-C", "radicals_formed": "C=C(C)[CH]O + [CH2]C(=O)CN", "bond_dissociation_enthalpy_kj_per_mol": 288}
{"bond": "C-H", "radicals_formed": "C=C(C)C(O)CC(=O)[CH]N + [H]", "bond_dissociation_enthalpy_kj_per_mol": 324}
{"bond": "C-C", "radicals_formed": "C=C(C)C(O)C[C]=O + [CH2]N", "bond_dissociation_enthalpy_kj_per_mol": 327}
{"bond": "C-N", "radicals_formed": "[CH2]C(=O)CC(O)C(=C)C + [NH2]", "bond_dissociation_enthalpy_kj_per_mol": 336}
{"bond": "C-H", "radicals_formed": "C=C(C)[C](O)CC(=O)CN + [H]", "bond_dissociation_enthalpy_kj_per_mol": 338}
{"bond": "C-O", "radicals_formed": "C=C(C)[CH]CC(=O)CN + [OH]", "bond_dissociation_enthalpy_kj_per_mol": 352}
{"bond": "C-C", "radicals_formed": "[CH2]C(O)C(=C)C + NC[C]=O", "bond_dissociation_enthalpy_kj_per_mol": 359}
{"bond": "C-H", "radicals_formed": "[CH2]C(=C)C(O)CC(=O)CN + [H]", "bond_dissociation_enthalpy_kj_per_mol": 372}
{"bond": "C-C", "radicals_formed": "C=[C]C + NCC(=O)C[CH]O", "bond_dissociation_enthalpy_kj_per_mol": 392}
{"bond": "C-H", "radicals_formed": "C=C(C)C(O)[CH]C(=O)CN + [H]", "bond_dissociation_enthalpy_kj_per_mol": 393}
{"bond": "C-C", "radicals_formed": "C=[C]C(O)CC(=O)CN + [CH3]", "bond_dissociation_enthalpy_kj_per_mol": 420}
{"bond": "N-H", "radicals_formed": "C=C(C)C(O)CC(=O)C[NH] + [H]", "bond_dissociation_enthalpy_kj_per_mol": 421}
{"bond": "O-H", "radicals_formed": "C=C(C)C([O])CC(=O)CN + [H]", "bond_dissociation_enthalpy_kj_per_mol": 453}
{"bond": "C-H", "radicals_formed": "[CH]=C(C)C(O)CC(=O)CN + [H]", "bond_dissociation_enthalpy_kj_per_mol": 470}

COC(=O)c1nc(C(N)=O)co1

{"bond": "C-O", "radicals_formed": "[CH3] + NC(=O)c1coc(C([O])=O)n1", "bond_dissociation_enthalpy_kj_per_mol": 377}
{"bond": "C-H", "radicals_formed": "[CH2]OC(=O)c1nc(C(N)=O)co1 + [H]", "bond_dissociation_enthalpy_kj_per_mol": 417}
{"bond": "C-O", "radicals_formed": "C[O] + NC(=O)c1coc([C]=O)n1", "bond_dissociation_enthalpy_kj_per_mol": 422}
{"bond": "C-N", "radicals_formed": "COC(=O)c1nc([C]=O)co1 + [NH2]", "bond_dissociation_enthalpy_kj_per_mol": 436}
{"bond": "C-C", "radicals_formed": "CO[C]=O + NC(=O)c1co[c]n1", "bond_dissociation_enthalpy_kj_per_mol": 456}
{"bond": "C-C", "radicals_formed": "COC(=O)c1n[c]co1 + N[C]=O", "bond_dissociation_enthalpy_kj_per_mol": 461}
{"bond": "N-H", "radicals_formed": "COC(=O)c1nc(C([NH])=O)co1 + [H]", "bond_dissociation_enthalpy_kj_per_mol": 487}
{"bond": "C-H", "radicals_formed": "COC(=O)c1nc(C(N)=O)[c]o1 + [H]", "bond_dissociation_enthalpy_kj_per_mol": 515}